Conformers (calculated, gas phase, atoms numbered as in the SMILES, hydrogens last, from a machine-learned potential, ±0.1 kcal/mol):

CP(C)Cc1ccc(C(F)F)c(F)c1OCc1ccccc1

| conformer | shape | ΔE (kcal/mol) |
| --- | --- | --- |
| 1 | C1-P2-C4-C5 168°; P2-C4-C5-C6 75°; C7-C8-C9-F10 104°; C12-C14-O15-C16 61°; C14-O15-C16-C17 50° | 0.00 |
| 2 | C1-P2-C4-C5 -74°; P2-C4-C5-C6 99°; C7-C8-C9-F10 98°; C12-C14-O15-C16 69°; C14-O15-C16-C17 70° | 0.37 |
| 3 | C1-P2-C4-C5 166°; P2-C4-C5-C6 74°; C7-C8-C9-F10 21°; C12-C14-O15-C16 59°; C14-O15-C16-C17 49° | 0.55 |
| 4 | C1-P2-C4-C5 176°; P2-C4-C5-C6 -99°; C7-C8-C9-F10 -119°; C12-C14-O15-C16 65°; C14-O15-C16-C17 173° | 1.24 |
| 5 | C1-P2-C4-C5 169°; P2-C4-C5-C6 71°; C7-C8-C9-F10 -96°; C12-C14-O15-C16 96°; C14-O15-C16-C17 -65° | 1.43 |

CP(C)Cc1cccc2cnc(CCO)cc12

| conformer | shape | ΔE (kcal/mol) |
| --- | --- | --- |
| 1 | C1-P2-C4-C5 170°; P2-C4-C5-C6 -105°; N11-C12-C13-C14 48°; C12-C13-C14-O15 -72°; C13-C14-O15-H34 48°; hydrogen bond O15-H···N11 2.02 Å | 0.00 |
| 2 | C1-P2-C4-C5 -68°; P2-C4-C5-C6 105°; N11-C12-C13-C14 47°; C12-C13-C14-O15 -71°; C13-C14-O15-H34 48°; hydrogen bond O15-H···N11 2.01 Å | 0.04 |
| 3 | C1-P2-C4-C5 -56°; P2-C4-C5-C6 88°; N11-C12-C13-C14 -50°; C12-C13-C14-O15 71°; C13-C14-O15-H34 -47°; hydrogen bond O15-H···N11 2.01 Å | 0.35 |
| 4 | C1-P2-C4-C5 -45°; P2-C4-C5-C6 -88°; N11-C12-C13-C14 46°; C12-C13-C14-O15 -71°; C13-C14-O15-H34 49°; hydrogen bond O15-H···N11 2.02 Å | 0.36 |
| 5 | C1-P2-C4-C5 -69°; P2-C4-C5-C6 -75°; N11-C12-C13-C14 45°; C12-C13-C14-O15 -72°; C13-C14-O15-H34 50°; hydrogen bond O15-H···N11 2.01 Å | 0.87 |

CP(C)Cc1cncc2nc[nH]c12

| conformer | shape | ΔE (kcal/mol) |
| --- | --- | --- |
| 1 | C1-P2-C4-C5 -171°; P2-C4-C5-C6 129° | 0.00 |
| 2 | C1-P2-C4-C5 45°; P2-C4-C5-C6 89° | 1.95 |
| 3 | C1-P2-C4-C5 -72°; P2-C4-C5-C6 -81° | 2.78 |

CP(C)Cc1nnoc1C#N

| conformer | shape | ΔE (kcal/mol) |
| --- | --- | --- |
| 1 | C1-P2-C4-C5 51°; P2-C4-C5-N6 85° | 0.00 |
| 2 | C1-P2-C4-C5 -73°; P2-C4-C5-N6 88° | 0.89 |

19
CP(C)Cc1nnoc1C#N conformer 1, 0.00 kcal/mol
C -1.9287 0.2561 -0.0609
P -0.8549 0.6121 -1.5039
C -0.4466 -1.1017 -2.0126
C 0.7238 1.1035 -0.6349
C 1.2194 0.1742 0.4005
N 2.0137 -0.9235 0.1245
N 2.2701 -1.5692 1.1708
O 1.6410 -0.9308 2.2660
C 1.0109 0.1318 1.7434
C 0.2839 0.9971 2.5966
N -0.3282 1.7346 3.2466
H -2.8769 -0.1325 -0.4307
H -1.4971 -0.4803 0.6188
H -2.1357 1.1734 0.4891
H -1.3280 -1.5324 -2.4863
H 0.3561 -1.0858 -2.7484
H -0.1485 -1.7378 -1.1798
H 1.4849 1.2271 -1.4045
H 0.5409 2.0840 -0.1942

19
CP(C)Cc1nnoc1C#N conformer 2, 0.89 kcal/mol
C -2.0012 0.3930 0.7041
P -0.9482 -0.9191 -0.0264
C -1.0098 -2.1480 1.3341
C 0.7268 -0.1992 0.3622
C 1.0269 0.9691 -0.4943
N 0.6653 2.2607 -0.1654
N 0.9945 3.0652 -1.0724
O 1.6200 2.3427 -2.1151
C 1.6145 1.0628 -1.7159
C 2.1892 0.0736 -2.5511
N 2.6552 -0.7672 -3.1963
H -1.7164 0.6202 1.7323
H -3.0385 0.0609 0.6859
H -1.9287 1.3026 0.1100
H -0.8040 -1.6943 2.3047
H -2.0017 -2.5977 1.3588
H -0.2877 -2.9419 1.1482
H 0.7786 0.0987 1.4107
H 1.4653 -0.9820 0.1856

CP(C)N(B(O)O)C(=O)c1c(N)nn(C(F)(F)F)c1CCCO

| conformer | shape | ΔE (kcal/mol) |
| --- | --- | --- |
| 1 | C1-P2-N4-B5 50°; P2-N4-B5-O6 -164°; N4-B5-O6-H30 5°; N4-B5-O7-H31 -180°; P2-N4-C8-O9 155°; hydrogen bond O6-H···O9 1.73 Å | 0.00 |
| 2 | C1-P2-N4-B5 124°; P2-N4-B5-O6 -163°; N4-B5-O6-H30 4°; N4-B5-O7-H31 179°; P2-N4-C8-O9 149°; hydrogen bond O6-H···O9 1.82 Å | 2.28 |
| 3 | C1-P2-N4-B5 -153°; P2-N4-B5-O6 22°; N4-B5-O6-H30 -173°; N4-B5-O7-H31 -169°; P2-N4-C8-O9 31° | 7.72 |
| 4 | C1-P2-N4-B5 -171°; P2-N4-B5-O6 -152°; N4-B5-O6-H30 -156°; N4-B5-O7-H31 -173°; P2-N4-C8-O9 28°; hydrogen bond O6-H···O23 1.95 Å; hydrogen bond N12-H···O9 2.08 Å | 8.66 |
| 5 | C1-P2-N4-B5 -172°; P2-N4-B5-O6 -150°; N4-B5-O6-H30 -167°; N4-B5-O7-H31 -169°; P2-N4-C8-O9 27° | 9.52 |

CP(C)N(C#N)S(=O)(=O)C(=O)c1nnnc(C(F)(F)F)c1Cl

| conformer | shape | ΔE (kcal/mol) |
| --- | --- | --- |
| 1 | C1-P2-N4-C5 41°; P2-N4-S7-O8 -26°; N4-S7-C10-O11 -20°; S7-C10-C12-N13 35°; N15-C16-C17-F18 121° | 0.00 |
| 2 | C1-P2-N4-C5 64°; P2-N4-S7-O8 37°; N4-S7-C10-O11 -12°; S7-C10-C12-N13 22°; N15-C16-C17-F18 120° | 0.20 |
| 3 | C1-P2-N4-C5 124°; P2-N4-S7-O8 -147°; N4-S7-C10-O11 -25°; S7-C10-C12-N13 47°; N15-C16-C17-F18 1° | 1.76 |
| 4 | C1-P2-N4-C5 128°; P2-N4-S7-O8 -159°; N4-S7-C10-O11 12°; S7-C10-C12-N13 -23°; N15-C16-C17-F18 -121° | 2.78 |